Calculated enthalpies of isomers (gas phase, 298.15 K, from a machine-learned potential, ±0.03 eV):

C11H13N7:

isomer: enthalpy above the lowest of these (eV)
Cc1nc(/N=N/[C@H]2CCc3cncnc32)[nH]c1N: 0.000
CNc1cncnc1/N=N/c1cccc(NN)c1: 1.289
NCc1cc(/N=N/c2ccncn2)cc(NN)c1: 1.292
C#CCNc1ncc(Nc2cc(CC)[nH]n2)nn1: 2.022
C[C@H](C#Cc1nnn[nH]1)[C@@H]1CCCc2n[nH]nc21: 2.152

C9H9N5O2:

NC(=O)c1cc(N)c2ccn(C(N)=O)c2n1: 0.000
CC(=O)NCC(=O)c1cc2[nH]ncc2nn1: 3.218
CC(=O)N(CO)c1nnnc2cccnc12: 3.667
O/N=C/c1cccc([C@H](O)c2nn[nH]n2)c1: 5.015
CC(C)c1cnc(C(=O)c2cnno2)nn1: 5.451